**Conformers of O=CC(=O)C1CC1, calculated (isolated molecules, atoms numbered as in the SMILES, hydrogens last, ±0.004 eV)**

{"conformer": "1", "shape": "O1-C2-C3-O4 -180°; C2-C3-C5-C6 147°", "relative_energy_ev": 0.000}
{"conformer": "2", "shape": "O1-C2-C3-O4 179°; C2-C3-C5-C6 -35°", "relative_energy_ev": 0.090}